Heats of reaction, calculated (isolated molecules, 298.15 K, ±0.03 eV)

| reaction | type | heat of reaction (eV) | Gibbs energy of reaction (eV) |
| --- | --- | --- | --- |
| CC(=O)C1CCC(S(C)=O)CC1 + NO -> CC(=NO)C1CCC(S(C)=O)CC1 + O | oxime formation | -0.481 | -0.404 |
| CC(=O)C1CCC(c2ccccc2)CC1 + O -> CC(O)(O)C1CCC(c2ccccc2)CC1 | hydration of the carbonyl group | -0.219 | 0.315 |
| CC(=O)CC1CCCCC1 + C#N -> CC(O)(C#N)CC1CCCCC1 | addition of hydrogen cyanide to the carbonyl group | -0.393 | 0.125 |